**Heats of reaction, computed (isolated molecules, 298.15 K, machine-learned potential, ±0.7 kcal/mol)**

reaction: reaction enthalpy (kcal/mol) | ΔG (kcal/mol) | log10 K
CC(=O)Oc1cscc1[N+](=O)[O-] + methane, C -> ethane, CC + O=COc1cscc1[N+](=O)[O-]: 11.4 | 11.0 | -8.0
CC(=O)c1ccsc1 + chlorine, ClCl -> CC(=O)c1csc(Cl)c1 + hydrogen chloride, Cl: -24.9 | -24.6 | 18.0
CC(=O)c1cscc1Br + chlorine, ClCl -> CC(=O)c1c(Br)csc1Cl + hydrogen chloride, Cl: -22.3 | -22.2 | 16.2
CC(=O)c1cscc1C(C)=O + water, O -> CC(=O)c1cscc1C(C)(O)O: -7.6 | 5.4 | -3.9